## Computed effects of one substituent (gas phase)

### Length of the C:C bond

substituent: molecule; length of the C:C bond (Å)
vinyl: C=Cc1csc(CC)n1; 1.368
formyl: CCc1nc(C=O)cs1; 1.367
methoxycarbonyl: CCc1nc(C(=O)OC)cs1; 1.365
methyl: CCc1nc(C)cs1; 1.363
fluoro: CCc1nc(F)cs1; 1.359
tert-butyl: CCc1nc(C(C)(C)C)cs1; 1.365
carboxy: CCc1nc(C(=O)O)cs1; 1.362
phenyl: CCc1nc(-c2ccccc2)cs1; 1.369

### Length of the C=O bond

substituent: molecule; length of the C=O bond (Å)
2-oxopropyl: CC(=O)CC(=O)CF; 1.207
fluoromethyl: O=C(CF)CF; 1.203
hydroxymethyl: O=C(CO)CF; 1.210
phenyl: O=C(CF)c1ccccc1; 1.214
benzyl: O=C(CF)Cc1ccccc1; 1.209
acetoxy: CC(=O)OC(=O)CF; 1.189
H: O=CCF; 1.204
methoxymethyl: COCC(=O)CF; 1.207

isopropyl: CC(C)COC(=O)COP(=O)(O)O; 1.209
methylthio: CSCOC(=O)COP(=O)(O)O; 1.209
trifluoromethyl: O=C(COP(=O)(O)O)OCC(F)(F)F; 1.205
methoxycarbonyl: COC(=O)COC(=O)COP(=O)(O)O; 1.199
H: COC(=O)COP(=O)(O)O; 1.209
cyclopropyl: O=C(COP(=O)(O)O)OCC1CC1; 1.210
tert-butyl: CC(C)(C)COC(=O)COP(=O)(O)O; 1.209